## Computed bonds broken and formed (gas phase, 298.15 K, bond dissociation enthalpies in kJ/mol, ±2 kJ/mol)

C=CCC(C)(O)O + Br -> C=CCBr + CC(O)O
Broken: C-C in C=CCC(C)(O)O 315, Br-H in Br 365
Formed: C-Br in C=CCBr 235, C-H in CC(O)O 401
ΔH = 680 - 636 = 44 kJ/mol

O=CC1CCN(S)C1 + N -> NN1CCC(C=O)C1 + S
Broken: N-S in O=CC1CCN(S)C1 250, N-H in N 449
Formed: N-N in NN1CCC(C=O)C1 253, S-H in S 380
ΔH = 699 - 633 = 66 kJ/mol

NCc1cc(N)n[nH]1 + Br -> NCc1cc(Br)n[nH]1 + N
Broken: C-N in NCc1cc(N)n[nH]1 455, Br-H in Br 365
Formed: C-Br in NCc1cc(Br)n[nH]1 355, N-H in N 449
ΔH = 820 - 804 = 16 kJ/mol

O=CCCCCCF + N -> NCCCC=O + CCF
Broken: C-C in O=CCCCCCF 377, N-H in N 449
Formed: C-N in NCCCC=O 361, C-H in CCF 431
ΔH = 826 - 792 = 34 kJ/mol